## Isomers (computed, isolated molecules, 298.15 K)

### C7H6O2 (±0.018 eV)

isomer,enthalpy above the lowest of these (eV)
C#CC(=O)/C(O)=C/C=C,0.000
C#CC(=O)C(=O)C(=C)C,0.119

### C12H14N8O2 (±0.014 eV)

isomer,enthalpy above the lowest of these (eV)
C(=C\[C@@H]1C[C@@H]1/N=N/[C@H]1CN[C@H]1Nc1ncco1)/c1nnon1,0.000
C(=C/[C@@H]1C[C@@H]1/N=N/[C@@H]1CN[C@@H]1Nc1ncco1)/c1nnon1,0.061

### C12H11N5O3 (±0.04 eV)

isomer,enthalpy above the lowest of these (eV)
NNc1ncc(C(N)=O)nc1OC(=O)c1ccccc1,0.000
C#Cc1nn(Cc2cccc([N+](=O)[O-])c2N)nc1OC,5.489

### C11H18O (±0.01 eV)

isomer,enthalpy above the lowest of these (eV)
C=C[C@@H](C=O)C[C@H](C=C)C(C)C,0.000
C=C[C@@H](C=O)C[C@@H](C=C)C(C)C,0.010